## Conformers, calculated (isolated molecules, atoms numbered as in the SMILES, hydrogens last, from a machine-learned potential, ±0.004 eV)

### CO[C@@H]1COC[C@@H](C(C)=O)[C@H]1S[C@@H](n1nc(C)c(O)n1)S(N)(=O)=O

conformer,shape,relative energy (eV)
1,C1-O2-C3-C4 -66°; C6-C7-C8-C9 17°; C7-C11-S12-C13 -141°; C11-S12-C13-N14 39°; S12-C13-N14-N15 -110°; O2 on C3 axial; C8 on C7 equatorial; S12 on C11 axial; hydrogen bond O19-H···O10 2.10 Å,0.000
2,C1-O2-C3-C4 -166°; C6-C7-C8-C9 21°; C7-C11-S12-C13 -125°; C11-S12-C13-N14 62°; S12-C13-N14-N15 -106°; O2 on C3 axial; C8 on C7 equatorial; S12 on C11 axial; hydrogen bond N22-H···N20 2.26 Å,0.067
3,C1-O2-C3-C4 -78°; C6-C7-C8-C9 -47°; C7-C11-S12-C13 -115°; C11-S12-C13-N14 156°; S12-C13-N14-N15 -119°,0.127
4,C1-O2-C3-C4 -136°; C6-C7-C8-C9 -77°; C7-C11-S12-C13 73°; C11-S12-C13-N14 123°; S12-C13-N14-N15 -116°,0.213
5,C1-O2-C3-C4 -165°; C6-C7-C8-C9 14°; C7-C11-S12-C13 -132°; C11-S12-C13-N14 66°; S12-C13-N14-N15 62°; O2 on C3 axial; C8 on C7 equatorial; S12 on C11 axial,0.261

### CO[C@@H]1COC[C@@H](C(C)=O)[C@H]1S[C@H](n1nc(C)c(O)n1)S(N)(=O)=O

conformer,shape,relative energy (eV)
1,C1-O2-C3-C4 -80°; C6-C7-C8-C9 -86°; C7-C11-S12-C13 70°; C11-S12-C13-N14 -126°; S12-C13-N14-N15 98°; O2 on C3 equatorial; C8 on C7 axial; S12 on C11 equatorial,0.000
2,C1-O2-C3-C4 -83°; C6-C7-C8-C9 15°; C7-C11-S12-C13 -143°; C11-S12-C13-N14 -172°; S12-C13-N14-N15 117°; hydrogen bond N22-H···O10 1.98 Å,0.102
3,C1-O2-C3-C4 -82°; C6-C7-C8-C9 -131°; C7-C11-S12-C13 -68°; C11-S12-C13-N14 -44°; S12-C13-N14-N15 109°,0.124
4,C1-O2-C3-C4 65°; C6-C7-C8-C9 28°; C7-C11-S12-C13 64°; C11-S12-C13-N14 -178°; S12-C13-N14-N15 118°; O2 on C3 equatorial; C8 on C7 axial; S12 on C11 equatorial; hydrogen bond N22-H···O2 2.00 Å,0.166
5,C1-O2-C3-C4 -161°; C6-C7-C8-C9 -37°; C7-C11-S12-C13 -116°; C11-S12-C13-N14 -72°; S12-C13-N14-N15 -71°; O2 on C3 axial; C8 on C7 equatorial; S12 on C11 axial,0.181

### CO[C@@H]1COC[C@@H](C(F)(F)C(=O)OCO)C[C@@H]1S(C)(=O)=O

conformer,shape,relative energy (eV)
1,C1-O2-C3-C4 -81°; C6-C7-C8-F9 -158°; C7-C8-C11-O12 103°; C8-C11-O13-C14 173°; C11-O13-C14-O15 -80°; hydrogen bond O15-H···O21 1.96 Å,0.000
2,C1-O2-C3-C4 -64°; C6-C7-C8-F9 54°; C7-C8-C11-O12 66°; C8-C11-O13-C14 171°; C11-O13-C14-O15 -164°; hydrogen bond O15-H···O20 1.93 Å,0.017
3,C1-O2-C3-C4 -83°; C6-C7-C8-F9 -68°; C7-C8-C11-O12 76°; C8-C11-O13-C14 172°; C11-O13-C14-O15 70°; hydrogen bond O15-H···O12 2.24 Å,0.141
4,C1-O2-C3-C4 -96°; C6-C7-C8-F9 65°; C7-C8-C11-O12 62°; C8-C11-O13-C14 175°; C11-O13-C14-O15 -68°; hydrogen bond O15-H···O12 2.30 Å,0.197
5,C1-O2-C3-C4 -149°; C6-C7-C8-F9 -61°; C7-C8-C11-O12 -124°; C8-C11-O13-C14 -179°; C11-O13-C14-O15 64°; hydrogen bond O15-H···O12 2.21 Å,0.223